Vibrations, computed (gas phase, harmonic)

**O=C(O)C[C@H]1N[C@@H]1B(O)O, C4H8BNO4**

Vibrational wavenumbers, cm⁻¹: 27, 47, 80, 105, 133, 223, 285, 381, 413, 443, 524, 561, 587, 623, 672, 730, 755, 787, 835, 881, 905, 965, 993, 1031, 1064, 1086, 1100, 1144, 1159, 1232, 1239, 1285, 1308, 1322, 1392, 1411, 1444, 1479, 1495, 1817, 3075, 3134, 3150, 3156, 3506, 3741, 3767, 3857
Zero-point energy: 366.9 kJ/mol
Entropy at 298.15 K (vibrations below 60 cm^-1 counted as 60): 420.9 J/(mol K)
Rotational constants (GHz): 3.476, 0.562, 0.553

**C=C[C@H](OC/C=C/CCl)S(C)(=O)=O, C8H13ClO3S**

Vibrational wavenumbers, cm⁻¹: 16, 25, 53, 79, 94, 110, 147, 169, 181, 204, 215, 241, 253, 318, 332, 375, 382, 438, 444, 519, 548, 583, 643, 715, 728, 840, 872, 909, 956, 963, 972, 977, 995, 997, 1015, 1028, 1089, 1112, 1135, 1147, 1189, 1205, 1251, 1267, 1282, 1316, 1324, 1337, 1347, 1356, 1368, 1432, 1450, 1453, 1467, 1492, 1523, 1689, 1730, 3002, 3009, 3067, 3091, 3101, 3151, 3156, 3163, 3168, 3174, 3186, 3195, 3260
Zero-point energy: 538.4 kJ/mol
Entropy at 298.15 K (vibrations below 60 cm^-1 counted as 60): 523.2 J/(mol K)
Rotational constants (GHz): 1.026, 0.257, 0.238